Conformers of N#Cc1ccc(/C=C/c2ccc(N)cc2)cc1, computed (isolated molecules, atoms numbered as in the SMILES, hydrogens last, machine-learned potential, ±0.1 kcal/mol)

conformer: shape | ΔE (kcal/mol)
1: C5-C6-C7-C8 171°; C7-C8-C9-C10 -4°; C11-C12-N13-H24 158° | 0.00
2: C5-C6-C7-C8 163°; C7-C8-C9-C10 167°; C11-C12-N13-H24 25° | 0.07